Distorted molecules, calculated positions (Å) and forces (eV/Å, ±0.009). Atoms in the order of the SMILES, hydrogens last

**CC(=O)O[C@H](NC(C)(C)C)C(=O)O**

Energy above the relaxed shape: 6.215 eV

28
positions, forces
C 1.227 0.736 3.531 1.067 15.984 -2.905
C 0.451 1.181 2.261 -2.581 6.890 4.696
O -0.323 2.299 2.308 3.393 -5.864 -0.691
O 0.752 0.580 1.199 -0.081 -2.345 -0.167
C -0.035 0.947 0.061 8.521 0.475 -1.463
N 0.335 0.067 -0.956 1.036 0.996 -1.147
C -0.472 -1.100 -1.067 2.962 -3.789 -3.519
C 0.355 -1.960 -2.309 -6.132 2.152 1.263
C -0.398 -1.963 0.125 -1.821 -2.839 0.101
C -1.888 -0.856 -1.495 0.911 -7.606 5.953
C 0.557 2.314 -0.212 0.301 6.278 -3.664
O 1.630 2.962 -0.219 -1.000 -3.922 1.748
O -0.397 3.059 -0.879 0.091 1.173 -0.009
H 2.305 1.259 3.428 -2.153 -1.619 -0.077
H 0.843 1.301 4.380 -0.394 -0.359 -0.161
H 1.248 -0.128 3.649 0.661 -13.727 1.805
H -0.987 0.972 0.230 -5.480 0.315 1.177
H 1.382 -0.039 -1.161 -2.449 0.301 0.770
H 0.255 -1.319 -3.143 0.267 0.631 -1.047
H -0.286 -2.806 -2.493 0.075 -0.575 -0.082
H 1.297 -2.218 -2.121 3.706 -0.870 1.146
H 0.573 -2.317 0.360 1.250 0.804 0.819
H -0.969 -1.389 0.839 0.246 -0.600 1.288
H -0.847 -3.047 -0.007 -0.135 2.303 -0.062
H -2.442 -1.771 -1.791 0.431 0.486 0.712
H -2.372 -0.283 -0.818 -1.948 1.205 2.689
H -1.858 -0.319 -2.208 0.416 6.842 -9.822
H 0.069 3.966 -1.082 -1.161 -2.721 0.653

**CC/C(COC(F)(F)F)=N/O**

Energy above the relaxed shape: 7.925 eV

19
positions, forces
C -0.687 2.083 -0.163 6.127 9.176 1.384
C -1.241 0.983 -0.631 -4.291 -10.457 -6.802
C -0.978 -0.384 0.047 -10.951 6.266 0.131
C 0.183 -0.783 0.255 14.336 -8.257 6.233
O 1.019 -0.367 -0.698 6.886 3.205 -2.832
C 2.428 -0.643 -0.539 0.606 -0.583 0.523
F 3.216 -0.316 -1.541 -1.120 2.551 -0.791
F 2.560 -1.926 -0.592 -0.629 -2.885 1.428
F 3.216 -0.246 0.612 -2.991 -0.050 -1.749
N -1.908 -0.801 0.823 -6.694 11.777 -9.066
O -1.680 -1.669 1.514 3.237 -14.985 11.802
H -0.843 3.055 -0.740 -0.051 -1.443 -0.304
H -1.261 2.386 0.649 -0.073 0.448 2.557
H 0.531 2.213 -0.034 -3.118 -1.020 0.203
H -0.920 0.575 -1.701 -0.449 1.817 1.387
H -2.388 0.967 -0.730 1.624 0.480 0.333
H 0.430 -1.912 0.279 -1.673 0.867 0.136
H 0.819 -0.665 1.418 -2.211 0.640 -2.343
H -2.417 -2.170 2.092 1.434 2.454 -2.232